Computed electron affinities of radicals (gas phase, 298.15 K, ±2 kJ/mol):

radical: anion | electron affinity (kJ/mol)
CN(C)C1(Cl)CCC1[NH]: CN(C)C1(Cl)CCC1[NH-] | 122.4
Cc1ccc(C([O])=O)cc1: Cc1ccc(C(=O)[O-])cc1 | 342.2
CC(C)(C)C([N]C(=O)c1ccccc1)[N+](=O)[O-]: CC(C)(C)C([N-]C(=O)c1ccccc1)[N+](=O)[O-] | 354.0